Calculated reaction energies (gas phase, 298.15 K, from a machine-learned potential, ±3 kJ/mol)

| reaction | type | heat of reaction (kJ/mol) |
| --- | --- | --- |
| CCC1CCC(C(C)C)CC1C(=O)O + chlorine (ClCl) -> CCC1CCC(C(C)C)C(Cl)C1C(=O)O + hydrogen chloride (Cl) | chlorination of a saturated carbon | -122.2 |
| CCC1CCC(C(C)C)CC1C(=O)O + methane (C) -> ethane (CC) + CCC1CCC(CC)C(C(=O)O)C1 | exchange of groups with methane | 12.8 |
| CCC1CCC(C(C)C)CC1C(=O)O -> CCC1CCC(C(C)C)CC1 + carbon dioxide (O=C=O) | loss of carbon dioxide | -21.7 |
| CCC1CCC(C(C)C)CC1C(=O)O + methane (C) -> propane (CCC) + CCC1CCC(C)CC1C(=O)O | exchange of groups with methane | 13.3 |
| C=CCC(=NO)c1ccc(OC)cc1 + nitric acid (O[N+](=O)[O-]) -> C=CCC(=NO)c1ccc(OC)cc1[N+](=O)[O-] + water (O) | nitration of the aromatic ring with nitric acid | -110.8 |
| C=CCC(=NO)c1ccc(OC)cc1 + hydrogen bromide (Br) -> COc1ccc(C(CCCBr)=NO)cc1 | addition of hydrogen bromide to the C=C bond | -74.6 |
| C=CCC(=NO)c1ccc(OC)cc1 + nitric acid (O[N+](=O)[O-]) -> C=CCC(=NO)c1ccc(OC)c([N+](=O)[O-])c1 + water (O) | nitration of the aromatic ring with nitric acid | -103.3 |
| C=CCC(=NO)c1ccc(OC)cc1 + hydrogen ([H][H]) -> C=CCC(NO)c1ccc(OC)cc1 | hydrogenation of the C=N bond | -50.2 |
| CCc1cccc(C(=O)NCCO)c1 + methane (C) -> CCc1cccc(C)c1 + O=CNCCO | exchange of groups with methane | 37.7 |
| CCc1cccc(C(=O)NCCO)c1 + chlorine (ClCl) -> CCc1cc(Cl)cc(C(=O)NCCO)c1 + hydrogen chloride (Cl) | chlorination of the aromatic ring | -119.9 |
| CCc1cccc(C(=O)NCCO)c1 -> C=CNC(=O)c1cccc(CC)c1 + water (O) | loss of water | 30.1 |
| CCc1cccc(C(=O)NCCO)c1 + water (O) -> CCc1cccc(C(=O)O)c1 + ethanolamine (NCCO) | hydrolysis of the C(=O)-N bond | 22.4 |
| Fc1cccc(OCS)c1 + nitric acid (O[N+](=O)[O-]) -> O=[N+]([O-])c1c(F)cccc1OCS + water (O) | nitration of the aromatic ring with nitric acid | -84.3 |
| Fc1cccc(OCS)c1 + chlorine (ClCl) -> Fc1cc(OCS)ccc1Cl + hydrogen chloride (Cl) | chlorination of the aromatic ring | -109.9 |
| Fc1cccc(OCS)c1 + chlorine (ClCl) -> Fc1cccc(OC(S)Cl)c1 + hydrogen chloride (Cl) | chlorination of a saturated carbon | -114.6 |
| Fc1cccc(OCS)c1 + nitric acid (O[N+](=O)[O-]) -> O=[N+]([O-])c1cc(F)cc(OCS)c1 + water (O) | nitration of the aromatic ring with nitric acid | -122.2 |
| O=C(Cl)Cc1ccc(Cl)cc1 + water (O) -> O=C(O)Cc1ccc(Cl)cc1 + hydrogen chloride (Cl) | hydrolysis of the acyl chloride | -38.7 |
| O=C(Cl)Cc1ccc(Cl)cc1 + methane (C) -> acetyl chloride (CC(=O)Cl) + Cc1ccc(Cl)cc1 | exchange of groups with methane | 3.7 |
| O=C(Cl)Cc1ccc(Cl)cc1 + nitric acid (O[N+](=O)[O-]) -> O=C(Cl)Cc1ccc(Cl)cc1[N+](=O)[O-] + water (O) | nitration of the aromatic ring with nitric acid | -112.7 |
| O=C(Cl)Cc1ccc(Cl)cc1 + chlorine (ClCl) -> O=C(Cl)Cc1ccc(Cl)cc1Cl + hydrogen chloride (Cl) | chlorination of the aromatic ring | -122.1 |
| Oc1cc(Cl)n[nH]1 + nitric acid (O[N+](=O)[O-]) -> O=[N+]([O-])c1c(Cl)n[nH]c1O + water (O) | nitration of the aromatic ring with nitric acid | -129.9 |
| Oc1cc(Cl)n[nH]1 + chlorine (ClCl) -> Oc1[nH]nc(Cl)c1Cl + hydrogen chloride (Cl) | chlorination of the aromatic ring | -107.8 |
| O=Cc1ccnc(C(F)(F)F)n1 + hydrogen peroxide (OO) -> O=C(O)c1ccnc(C(F)(F)F)n1 + water (O) | oxidation of the C(=O)-H group with hydrogen peroxide | -365.5 |
| O=Cc1ccnc(C(F)(F)F)n1 + hydroxylamine (NO) -> ON=Cc1ccnc(C(F)(F)F)n1 + water (O) | oxime formation | -65.4 |
| O=Cc1ccnc(C(F)(F)F)n1 + methane (C) -> Cc1nccc(C=O)n1 + fluoroform (FC(F)F) | exchange of groups with methane | -10.0 |
| c1onc2c1CCCS2 + chlorine (ClCl) -> ClC1CCSc2nocc21 + hydrogen chloride (Cl) | chlorination of a saturated carbon | -123.9 |
| c1onc2c1CCCS2 + chlorine (ClCl) -> Clc1onc2c1CCCS2 + hydrogen chloride (Cl) | chlorination of the aromatic ring | -114.4 |
| c1onc2c1CCCS2 + chlorine (ClCl) -> ClC1CCc2conc2S1 + hydrogen chloride (Cl) | chlorination of a saturated carbon | -118.9 |
| c1onc2c1CCCS2 + nitric acid (O[N+](=O)[O-]) -> O=[N+]([O-])c1onc2c1CCCS2 + water (O) | nitration of the aromatic ring with nitric acid | -96.3 |